**Enthalpies of homolysis of CN(C)CC(=O)Cc1ccccc1 (computed, isolated molecules, 298.15 K, from a machine-learned potential, ±2 kJ/mol)**

bond,radicals formed,enthalpy of homolysis (kJ/mol)
C-C,CN(C)C[C]=O + [CH2]c1ccccc1,298
C-N,C[N]C + [CH2]C(=O)Cc1ccccc1,310
C-C,[CH2]N(C)C + O=[C]Cc1ccccc1,319
C-H,CN(C)[CH]C(=O)Cc1ccccc1 + [H],328
C-N,[CH3] + C[N]CC(=O)Cc1ccccc1,330
C-H,CN(C)CC(=O)[CH]c1ccccc1 + [H],352
C-H,[CH2]N(C)CC(=O)Cc1ccccc1 + [H],389
C-C,[CH2]C(=O)CN(C)C + [c]1ccccc1,407
C-H,CN(C)CC(=O)Cc1c[c]ccc1 + [H],471
C-H,CN(C)CC(=O)Cc1cc[c]cc1 + [H],472
C-H,CN(C)CC(=O)Cc1[c]cccc1 + [H],473